Computed conformers (isolated molecules, atoms numbered as in the SMILES, hydrogens last, ±0.4 kJ/mol)

O=C(Nc1cccs1)c1ccc2c(c1)NCNC2

{"conformer": "1", "shape": "O1-C2-N3-C4 0°; C2-N3-C4-C5 179°; O1-C2-C9-C10 157°", "delta_e_kj_per_mol": 0.0}
{"conformer": "2", "shape": "O1-C2-N3-C4 -1°; C2-N3-C4-C5 179°; O1-C2-C9-C10 -26°", "delta_e_kj_per_mol": 2.8}
{"conformer": "3", "shape": "O1-C2-N3-C4 1°; C2-N3-C4-C5 4°; O1-C2-C9-C10 25°", "delta_e_kj_per_mol": 8.2}
{"conformer": "4", "shape": "O1-C2-N3-C4 1°; C2-N3-C4-C5 -179°; O1-C2-C9-C10 -157°", "delta_e_kj_per_mol": 8.4}
{"conformer": "5", "shape": "O1-C2-N3-C4 0°; C2-N3-C4-C5 -179°; O1-C2-C9-C10 20°", "delta_e_kj_per_mol": 9.4}

Cc1nc(F)cc(O)c1Br

{"conformer": "1", "shape": "C6-C7-O8-H15 -180°", "delta_e_kj_per_mol": 0.0}
{"conformer": "2", "shape": "C6-C7-O8-H15 0°", "delta_e_kj_per_mol": 14.2}

C=C[C@H](C#N)O/C=C/c1ccco1

{"conformer": "1", "shape": "C1-C2-C3-C4 -3°; C2-C3-O6-C7 -164°; C3-O6-C7-C8 -5°; C7-C8-C9-C10 178°", "delta_e_kj_per_mol": 0.0}
{"conformer": "2", "shape": "C1-C2-C3-C4 -115°; C2-C3-O6-C7 -167°; C3-O6-C7-C8 -4°; C7-C8-C9-C10 179°", "delta_e_kj_per_mol": 2.2}
{"conformer": "3", "shape": "C1-C2-C3-C4 -2°; C2-C3-O6-C7 64°; C3-O6-C7-C8 172°; C7-C8-C9-C10 178°", "delta_e_kj_per_mol": 3.9}
{"conformer": "4", "shape": "C1-C2-C3-C4 -4°; C2-C3-O6-C7 -168°; C3-O6-C7-C8 174°; C7-C8-C9-C10 180°", "delta_e_kj_per_mol": 5.0}
{"conformer": "5", "shape": "C1-C2-C3-C4 -13°; C2-C3-O6-C7 65°; C3-O6-C7-C8 4°; C7-C8-C9-C10 -178°", "delta_e_kj_per_mol": 5.7}

C=C[C@H](C#N)O/C=C\c1ccco1

{"conformer": "1", "shape": "C1-C2-C3-C4 -2°; C2-C3-O6-C7 64°; C3-O6-C7-C8 -163°; C7-C8-C9-C10 -3°", "delta_e_kj_per_mol": 0.0}
{"conformer": "2", "shape": "C1-C2-C3-C4 -2°; C2-C3-O6-C7 -165°; C3-O6-C7-C8 -180°; C7-C8-C9-C10 4°", "delta_e_kj_per_mol": 1.0}
{"conformer": "3", "shape": "C1-C2-C3-C4 -2°; C2-C3-O6-C7 -167°; C3-O6-C7-C8 -171°; C7-C8-C9-C10 -1°", "delta_e_kj_per_mol": 1.0}
{"conformer": "4", "shape": "C1-C2-C3-C4 -3°; C2-C3-O6-C7 -170°; C3-O6-C7-C8 167°; C7-C8-C9-C10 3°", "delta_e_kj_per_mol": 1.1}
{"conformer": "5", "shape": "C1-C2-C3-C4 130°; C2-C3-O6-C7 -167°; C3-O6-C7-C8 -167°; C7-C8-C9-C10 2°", "delta_e_kj_per_mol": 3.7}

COC(=O)C(=O)OC(C)=O

{"conformer": "1", "shape": "C1-O2-C3-O4 2°; O2-C3-C5-O6 -43°; C3-C5-O7-C8 -43°; C5-O7-C8-C9 162°", "delta_e_kj_per_mol": 0.0}
{"conformer": "2", "shape": "C1-O2-C3-O4 4°; O2-C3-C5-O6 -136°; C3-C5-O7-C8 39°; C5-O7-C8-C9 -168°", "delta_e_kj_per_mol": 5.3}
{"conformer": "3", "shape": "C1-O2-C3-O4 0°; O2-C3-C5-O6 -13°; C3-C5-O7-C8 156°; C5-O7-C8-C9 156°", "delta_e_kj_per_mol": 10.0}
{"conformer": "4", "shape": "C1-O2-C3-O4 0°; O2-C3-C5-O6 -32°; C3-C5-O7-C8 170°; C5-O7-C8-C9 -53°", "delta_e_kj_per_mol": 12.2}
{"conformer": "5", "shape": "C1-O2-C3-O4 0°; O2-C3-C5-O6 0°; C3-C5-O7-C8 -180°; C5-O7-C8-C9 179°", "delta_e_kj_per_mol": 14.2}

COc1cccc(C(=O)CC#N)c1

{"conformer": "1", "shape": "C1-O2-C3-C4 180°; C6-C7-C8-O9 -180°; C7-C8-C10-C11 180°", "delta_e_kj_per_mol": 0.0}
{"conformer": "2", "shape": "C1-O2-C3-C4 178°; C6-C7-C8-O9 -2°; C7-C8-C10-C11 64°", "delta_e_kj_per_mol": 0.2}
{"conformer": "3", "shape": "C1-O2-C3-C4 0°; C6-C7-C8-O9 -5°; C7-C8-C10-C11 -64°", "delta_e_kj_per_mol": 2.1}
{"conformer": "4", "shape": "C1-O2-C3-C4 0°; C6-C7-C8-O9 176°; C7-C8-C10-C11 -65°", "delta_e_kj_per_mol": 2.3}
{"conformer": "5", "shape": "C1-O2-C3-C4 0°; C6-C7-C8-O9 0°; C7-C8-C10-C11 180°", "delta_e_kj_per_mol": 3.5}